Effects of one substituent, calculated (gas phase, 298.15 K, machine-learned potential, ±0.5 kcal/mol)

Bond dissociation enthalpy

{"substituent": "H", "molecule": "CN(C=O)C[SiH3]", "product": "C[N]C=O + [CH2][SiH3]", "bond_dissociation_enthalpy_kcal_per_mol": 87.8}
{"substituent": "trifluoromethyl", "molecule": "O=CN(C[SiH3])CC(F)(F)F", "product": "O=C[N]CC(F)(F)F + [CH2][SiH3]", "bond_dissociation_enthalpy_kcal_per_mol": 88.5}
{"substituent": "carboxymethyl", "molecule": "O=CN(C[SiH3])CCC(=O)O", "product": "O=C[N]CCC(=O)O + [CH2][SiH3]", "bond_dissociation_enthalpy_kcal_per_mol": 88.8}
{"substituent": "4-chlorophenyl", "molecule": "O=CN(C[SiH3])Cc1ccc(Cl)cc1", "product": "O=C[N]Cc1ccc(Cl)cc1 + [CH2][SiH3]", "bond_dissociation_enthalpy_kcal_per_mol": 89.0}
{"substituent": "cyanomethyl", "molecule": "N#CCCN(C=O)C[SiH3]", "product": "N#CCC[N]C=O + [CH2][SiH3]", "bond_dissociation_enthalpy_kcal_per_mol": 89.7}
{"substituent": "acetamido", "molecule": "CC(=O)NCN(C=O)C[SiH3]", "product": "CC(=O)NC[N]C=O + [CH2][SiH3]", "bond_dissociation_enthalpy_kcal_per_mol": 90.4}

Deprotonation enthalpy

{"substituent": "nitro", "molecule": "O=C1CC([N+](=O)[O-])CN1Cc1ccccc1", "product": "O=C1C[C-]([N+](=O)[O-])CN1Cc1ccccc1", "deprotonation_enthalpy_kcal_per_mol": 344.1}
{"substituent": "formyl", "molecule": "O=CC1CC(=O)N(Cc2ccccc2)C1", "product": "O=C[C-]1CC(=O)N(Cc2ccccc2)C1", "deprotonation_enthalpy_kcal_per_mol": 353.6}
{"substituent": "acetyl", "molecule": "CC(=O)C1CC(=O)N(Cc2ccccc2)C1", "product": "CC(=O)[C-]1CC(=O)N(Cc2ccccc2)C1", "deprotonation_enthalpy_kcal_per_mol": 355.8}
{"substituent": "carboxy", "molecule": "O=C(O)C1CC(=O)N(Cc2ccccc2)C1", "product": "O=C(O)[C-]1CC(=O)N(Cc2ccccc2)C1", "deprotonation_enthalpy_kcal_per_mol": 357.0}
{"substituent": "methylsulfonyl", "molecule": "CS(=O)(=O)C1CC(=O)N(Cc2ccccc2)C1", "product": "CS(=O)(=O)[C-]1CC(=O)N(Cc2ccccc2)C1", "deprotonation_enthalpy_kcal_per_mol": 359.4}
{"substituent": "methoxycarbonyl", "molecule": "COC(=O)C1CC(=O)N(Cc2ccccc2)C1", "product": "COC(=O)[C-]1CC(=O)N(Cc2ccccc2)C1", "deprotonation_enthalpy_kcal_per_mol": 360.3}
{"substituent": "cyano", "molecule": "N#CC1CC(=O)N(Cc2ccccc2)C1", "product": "N#C[C-]1CC(=O)N(Cc2ccccc2)C1", "deprotonation_enthalpy_kcal_per_mol": 362.5}
{"substituent": "carbamoyl", "molecule": "NC(=O)C1CC(=O)N(Cc2ccccc2)C1", "product": "NC(=O)[C-]1CC(=O)N(Cc2ccccc2)C1", "deprotonation_enthalpy_kcal_per_mol": 363.6}

Hydrogenation of the C#C bond to C=C with [H][H]

{"substituent": "difluoromethyl", "molecule": "COC(=O)CC#CC(F)F", "product": "COC(=O)CC=CC(F)F", "reaction_enthalpy_kcal_per_mol": -46.8}
{"substituent": "chloromethyl", "molecule": "COC(=O)CC#CCCl", "product": "COC(=O)CC=CCCl", "reaction_enthalpy_kcal_per_mol": -43.9}
{"substituent": "H", "molecule": "C#CCC(=O)OC", "product": "C=CCC(=O)OC", "reaction_enthalpy_kcal_per_mol": -42.3}
{"substituent": "benzyl", "molecule": "COC(=O)CC#CCc1ccccc1", "product": "COC(=O)CC=CCc1ccccc1", "reaction_enthalpy_kcal_per_mol": -42.2}
{"substituent": "carboxymethyl", "molecule": "COC(=O)CC#CCC(=O)O", "product": "COC(=O)CC=CCC(=O)O", "reaction_enthalpy_kcal_per_mol": -41.3}
{"substituent": "ethyl", "molecule": "CCC#CCC(=O)OC", "product": "CCC=CCC(=O)OC", "reaction_enthalpy_kcal_per_mol": -40.6}
{"substituent": "2-oxopropyl", "molecule": "COC(=O)CC#CCC(C)=O", "product": "COC(=O)CC=CCC(C)=O", "reaction_enthalpy_kcal_per_mol": -40.5}
{"substituent": "2-hydroxyethyl", "molecule": "COC(=O)CC#CCCO", "product": "COC(=O)CC=CCCO", "reaction_enthalpy_kcal_per_mol": -39.9}